## Computed bond lengths and angles (isolated molecules, atoms numbered as in the SMILES, hydrogens last)

### NCc1ccc(/C=N\c2c[nH]c(S)n2)cc1

bond	length (Å)
N1-C2	1.465
C2-C3	1.507
C3:C4	1.392
C4:C5	1.390
C5:C6	1.394
C6-C7	1.477
C7=N8	1.278
N8-C9	1.393
C9:C10	1.368
C10:N11	1.382
N11:C12	1.359
C12-S13	1.750
C12:N14	1.308
C6:C15	1.398
C15:C16	1.385
C16:C3	1.398
N14:C9	1.384

angle	value (degrees)
N1-C2-C3	114.6
C2-C3-C4	121.0
C2-C3-C16	120.5
C4-C3-C16	118.5
C3-C4-C5	120.6
C4-C5-C6	120.7
C5-C6-C7	118.2
C5-C6-C15	118.8
C7-C6-C15	122.9
C6-C7-N8	130.8
C7-N8-C9	122.0
N8-C9-C10	125.0
N8-C9-N14	124.2
C10-C9-N14	110.5

### COC(=O)[C@H]1C[C@H](CN)S1

bond	length (Å)
C1-O2	1.432
O2-C3	1.341
C3=O4	1.204
C3-C5	1.502
C5-C6	1.531
C6-C7	1.540
C7-C8	1.516
C8-N9	1.458
C7-S10	1.845
S10-C5	1.842

angle	value (degrees)
C1-O2-C3	114.4
O2-C3-O4	123.8
O2-C3-C5	110.7
O4-C3-C5	125.5
C3-C5-C6	115.9
C3-C5-S10	111.9
C6-C5-S10	91.9
C5-C6-C7	97.4
C6-C7-C8	115.3
C6-C7-S10	91.5
C8-C7-S10	113.6
C7-C8-N9	111.1
C7-S10-C5	77.4

### COC(=O)[C@H]1C[C@@H](CN)S1

bond	length (Å)
C1-O2	1.433
O2-C3	1.337
C3=O4	1.206
C3-C5	1.504
C5-C6	1.534
C6-C7	1.543
C7-C8	1.525
C8-N9	1.450
C7-S10	1.844
S10-C5	1.840

angle	value (degrees)
C1-O2-C3	114.6
O2-C3-O4	123.8
O2-C3-C5	110.7
O4-C3-C5	125.5
C3-C5-C6	115.3
C3-C5-S10	111.6
C6-C5-S10	92.0
C5-C6-C7	98.0
C6-C7-C8	116.4
C6-C7-S10	91.6
C8-C7-S10	114.9
C7-C8-N9	117.2
C7-S10-C5	78.1